Calculated enthalpies of homolysis of CC(C)(C)CNC(=O)NCCl (gas phase, 298.15 K, machine-learned potential, ±2 kJ/mol):

bond  radicals formed                                 enthalpy of homolysis (kJ/mol)
C-Cl  [CH2]NC(=O)NCC(C)(C)C + chlorine atom, [Cl]     333
C-C   tert-butyl radical, C[C](C)C + [CH2]NC(=O)NCCl  345
C-C   methyl radical, [CH3] + C[C](C)CNC(=O)NCCl      369
C-N   CC(C)(C)CNC([NH])=O + [CH2]Cl                   378
C-N   [CH2]C(C)(C)C + [NH]C(=O)NCCl                   393
C-N   CC(C)(C)CN[C]=O + [NH]CCl                       395
C-H   CC(C)(C)[CH]NC(=O)NCCl + hydrogen atom, [H]     399
C-H   CC(C)(C)CNC(=O)N[CH]Cl + hydrogen atom, [H]     400
C-N   CC(C)(C)C[NH] + O=[C]NCCl                       403
C-H   [CH2]C(C)(C)CNC(=O)NCCl + hydrogen atom, [H]    426
N-H   CC(C)(C)C[N]C(=O)NCCl + hydrogen atom, [H]      433
N-H   CC(C)(C)CNC(=O)[N]CCl + hydrogen atom, [H]      437